**Reaction thermochemistry, computed (gas phase, 298.15 K, ±0.02 to 0.05 eV)**

reaction	heat of reaction (eV)	ΔG (eV)	log10 K
CSc1nc2ccc(-c3cccc(Cl)c3)cc2[nH]1 + hydrogen chloride (Cl) ⇌ CSc1nc2ccc(-c3ccccc3)cc2[nH]1 + chlorine (ClCl)	1.286	1.259	-21.3
CSc1nc2ccc(-c3ccc(Cl)cc3)cc2[nH]1 + hydrogen chloride (Cl) ⇌ CSc1nc2ccc(-c3ccccc3)cc2[nH]1 + chlorine (ClCl)	1.279	1.251	-21.2
CSc1nc2ccc(-c3ccc([N+](=O)[O-])cc3)cc2[nH]1 + water (O) ⇌ CSc1nc2ccc(-c3ccccc3)cc2[nH]1 + nitric acid (O[N+](=O)[O-])	1.348	1.277	-21.6
CS(=O)c1nc2ccc(-c3ccccc3)cc2[nH]1 + water (O) ⇌ CSc1nc2ccc(-c3ccccc3)cc2[nH]1 + hydrogen peroxide (OO)	2.107	2.031	-34.3
ClCSc1nc2ccc(-c3ccccc3)cc2[nH]1 + hydrogen chloride (Cl) ⇌ CSc1nc2ccc(-c3ccccc3)cc2[nH]1 + chlorine (ClCl)	1.093	1.044	-17.6
CSc1nc2cc([N+](=O)[O-])c(-c3ccccc3)cc2[nH]1 + water (O) ⇌ CSc1nc2ccc(-c3ccccc3)cc2[nH]1 + nitric acid (O[N+](=O)[O-])	1.145	1.085	-18.3
methylamine (CN) + Cc1coc(C(=O)O)n1 ⇌ NCc1coc(C(=O)O)n1 + methane (C)	-0.151	-0.068	1.2
NCc1cocn1 + carbon dioxide (O=C=O) ⇌ NCc1coc(C(=O)O)n1	0.381	0.844	-14.3
NC(Cl)c1coc(C(=O)O)n1 + hydrogen chloride (Cl) ⇌ NCc1coc(C(=O)O)n1 + chlorine (ClCl)	1.394	1.364	-23.1
Cc1nc(CN)co1 + formic acid (O=CO) ⇌ NCc1coc(C(=O)O)n1 + methane (C)	-0.042	0.065	-1.1
COC(=O)c1nc(CN)co1 + water (O) ⇌ NCc1coc(C(=O)O)n1 + methanol (CO)	0.198	0.155	-2.6
NCc1nc(C(=O)O)oc1[N+](=O)[O-] + water (O) ⇌ NCc1coc(C(=O)O)n1 + nitric acid (O[N+](=O)[O-])	0.868	0.822	-13.9
CNC(=O)c1nc(CN)co1 + water (O) ⇌ NCc1coc(C(=O)O)n1 + methylamine (CN)	0.481	0.469	-7.9
NCc1nc(C(=O)O)oc1Cl + hydrogen chloride (Cl) ⇌ NCc1coc(C(=O)O)n1 + chlorine (ClCl)	1.060	1.044	-17.7
O=C(NCc1ccncc1)C(O)Cl + hydrogen chloride (Cl) ⇌ O=C(CO)NCc1ccncc1 + chlorine (ClCl)	1.393	1.331	-22.5
O=C(CO)NC(Cl)c1ccncc1 + hydrogen chloride (Cl) ⇌ O=C(CO)NCc1ccncc1 + chlorine (ClCl)	1.234	1.201	-20.3
O=C(CO)NCc1ccncc1Cl + hydrogen chloride (Cl) ⇌ O=C(CO)NCc1ccncc1 + chlorine (ClCl)	1.291	1.252	-21.2
NCc1ccncc1 + O=C(O)CO ⇌ O=C(CO)NCc1ccncc1 + water (O)	-0.288	-0.218	3.7
O=C(CO)NCc1ccnc([N+](=O)[O-])c1 + water (O) ⇌ O=C(CO)NCc1ccncc1 + nitric acid (O[N+](=O)[O-])	1.253	1.189	-20.1
O=C(CO)NCc1ccncc1[N+](=O)[O-] + water (O) ⇌ O=C(CO)NCc1ccncc1 + nitric acid (O[N+](=O)[O-])	1.242	1.150	-19.4
CC(=O)NCc1ccncc1 + methanol (CO) ⇌ O=C(CO)NCc1ccncc1 + methane (C)	-0.263	-0.149	2.5
O=CC(=O)NCc1ccncc1 + hydrogen ([H][H]) ⇌ O=C(CO)NCc1ccncc1	-0.909	-0.547	9.2
OCF + nitric acid (O[N+](=O)[O-]) ⇌ O=[N+]([O-])OCF + water (O)	-0.038	0.013	-0.2
O=[N+]([O-])OC(F)Cl + hydrogen chloride (Cl) ⇌ O=[N+]([O-])OCF + chlorine (ClCl)	1.141	1.121	-19.0
COc1cccc(C#CC2CCNC(N)C2C(C)(O)C#N)c1 ⇌ COc1cccc(C#CC2CCNC(N)C2C(C)=O)c1 + hydrogen cyanide (C#N)	0.456	-0.095	1.6
COc1cc(C#CC2CCNC(N)C2C(C)=O)cc([N+](=O)[O-])c1 + water (O) ⇌ COc1cccc(C#CC2CCNC(N)C2C(C)=O)c1 + nitric acid (O[N+](=O)[O-])	1.231	1.137	-19.2
COc1cccc(C#CC2CCNC(N)C2C(C)O)c1 ⇌ COc1cccc(C#CC2CCNC(N)C2C(C)=O)c1 + hydrogen ([H][H])	0.570	0.148	-2.5
COc1cccc(C#CC2CCNC(N)C2C(C)(O)O)c1 ⇌ COc1cccc(C#CC2CCNC(N)C2C(C)=O)c1 + water (O)	0.206	-0.360	6.1
COc1cccc(C=CC2CCNC(N)C2C(C)=O)c1 ⇌ COc1cccc(C#CC2CCNC(N)C2C(C)=O)c1 + hydrogen ([H][H])	1.728	1.330	-22.5
C#Cc1cccc(OC)c1 + CC(=O)C1C(C)CCNC1N ⇌ COc1cccc(C#CC2CCNC(N)C2C(C)=O)c1 + methane (C)	-0.292	-0.178	3.0
COc1cccc(C#CC2CCNC(N)C2C(C)=O)c1[N+](=O)[O-] + water (O) ⇌ COc1cccc(C#CC2CCNC(N)C2C(C)=O)c1 + nitric acid (O[N+](=O)[O-])	0.947	0.865	-14.6
COc1cc(Cl)cc(C#CC2CCNC(N)C2C(C)=O)c1 + hydrogen chloride (Cl) ⇌ COc1cccc(C#CC2CCNC(N)C2C(C)=O)c1 + chlorine (ClCl)	1.258	1.228	-20.8
CSN1CCN(C(C)(C)Cl)CC1 + hydrogen chloride (Cl) ⇌ CSN1CCN(C(C)C)CC1 + chlorine (ClCl)	1.579	1.536	-26.0
ethane (CC) + CCN1CCN(SC)CC1 ⇌ CSN1CCN(C(C)C)CC1 + methane (C)	-0.152	-0.103	1.7
CC(C)N1CCN(SCCl)CC1 + hydrogen chloride (Cl) ⇌ CSN1CCN(C(C)C)CC1 + chlorine (ClCl)	1.172	1.141	-19.3
C=CCC=O + CCC(C)(C)C ⇌ C=CCC(=O)CC(C)(C)C + methane (C)	-0.440	-0.311	5.2
CC(C)(C)CC(=O)CC1CC=CCC1 ⇌ C=CCC(=O)CC(C)(C)C + 1,3-butadiene (C=CC=C)	1.755	1.087	-18.4
C=CCC(CC(C)(C)C)=NO + water (O) ⇌ C=CCC(=O)CC(C)(C)C + hydroxylamine (NO)	0.466	0.388	-6.6
propene (C=CC) + CC(=O)CC(C)(C)C ⇌ C=CCC(=O)CC(C)(C)C + methane (C)	-0.077	0.033	-0.6
CCCC(=O)CC(C)(C)C ⇌ C=CCC(=O)CC(C)(C)C + hydrogen ([H][H])	1.343	0.950	-16.1
C=CCC(=O)C(Cl)C(C)(C)C + hydrogen chloride (Cl) ⇌ C=CCC(=O)CC(C)(C)C + chlorine (ClCl)	1.230	1.187	-20.1
CC(Br)CC(=O)CC(C)(C)C ⇌ C=CCC(=O)CC(C)(C)C + hydrogen bromide (Br)	0.873	0.382	-6.5
CC(O)CC(=O)CC(C)(C)C ⇌ C=CCC(=O)CC(C)(C)C + water (O)	0.667	0.148	-2.5
CCC1CC(N(C)C)C(Cl)O1 + hydrogen chloride (Cl) ⇌ CCC1CC(N(C)C)CO1 + chlorine (ClCl)	1.485	1.459	-24.7
ethane (CC) + CC1CC(N(C)C)CO1 ⇌ CCC1CC(N(C)C)CO1 + methane (C)	-0.121	-0.080	1.3
CN(C)C1COC(CCCl)C1 + hydrogen chloride (Cl) ⇌ CCC1CC(N(C)C)CO1 + chlorine (ClCl)	1.261	1.228	-20.8
O=[N+]([O-])c1cc(S(=O)(=O)NC2CCCC2)c2ccccc2c1 + water (O) ⇌ O=S(=O)(NC1CCCC1)c1cccc2ccccc12 + nitric acid (O[N+](=O)[O-])	1.248	1.193	-20.2
O=S(=O)(NC1CCC(Cl)C1)c1cccc2ccccc12 + hydrogen chloride (Cl) ⇌ O=S(=O)(NC1CCCC1)c1cccc2ccccc12 + chlorine (ClCl)	1.373	1.329	-22.5
O=S(=O)(NC1CCCC1)c1cccc2ccc(Cl)cc12 + hydrogen chloride (Cl) ⇌ O=S(=O)(NC1CCCC1)c1cccc2ccccc12 + chlorine (ClCl)	1.275	1.250	-21.1
O=[N+]([O-])c1cccc2cccc(S(=O)(=O)NC3CCCC3)c12 + water (O) ⇌ O=S(=O)(NC1CCCC1)c1cccc2ccccc12 + nitric acid (O[N+](=O)[O-])	0.905	0.815	-13.8
O=S(=O)(NC1(Cl)CCCC1)c1cccc2ccccc12 + hydrogen chloride (Cl) ⇌ O=S(=O)(NC1CCCC1)c1cccc2ccccc12 + chlorine (ClCl)	1.403	1.350	-22.8
O=S(=O)(NC1CCCC1)c1cccc2cccc(Cl)c12 + hydrogen chloride (Cl) ⇌ O=S(=O)(NC1CCCC1)c1cccc2ccccc12 + chlorine (ClCl)	0.813	0.781	-13.2
methanethiol (CS) + Cc1nc(Cl)c[nH]1 ⇌ SCc1nc(Cl)c[nH]1 + methane (C)	-0.146	-0.025	0.4
SC(Cl)c1nc(Cl)c[nH]1 + hydrogen chloride (Cl) ⇌ SCc1nc(Cl)c[nH]1 + chlorine (ClCl)	1.088	1.066	-18.0
O=[N+]([O-])c1[nH]c(CS)nc1Cl + water (O) ⇌ SCc1nc(Cl)c[nH]1 + nitric acid (O[N+](=O)[O-])	1.109	1.047	-17.7
SCc1nc(Cl)c(Cl)[nH]1 + hydrogen chloride (Cl) ⇌ SCc1nc(Cl)c[nH]1 + chlorine (ClCl)	1.093	1.077	-18.2
CC(C)(C)N1CCN(C(C)(C)C)C(Cl)C1 + hydrogen chloride (Cl) ⇌ CC(C)(C)N1CCN(C(C)(C)C)CC1 + chlorine (ClCl)	1.553	1.529	-25.8
CC(C)(C)N1CCN(C(C)(C)CCl)CC1 + hydrogen chloride (Cl) ⇌ CC(C)(C)N1CCN(C(C)(C)C)CC1 + chlorine (ClCl)	1.220	1.193	-20.2
ethane (CC) + CC(C)N1CCN(C(C)(C)C)CC1 ⇌ CC(C)(C)N1CCN(C(C)(C)C)CC1 + methane (C)	-0.162	-0.080	1.3
Nc1oc(C(=O)O)cc1Cl + hydrogen chloride (Cl) ⇌ Nc1ccc(C(=O)O)o1 + chlorine (ClCl)	1.144	1.127	-19.0
Cc1ccc(N)o1 + formic acid (O=CO) ⇌ Nc1ccc(C(=O)O)o1 + methane (C)	-0.387	-0.284	4.8
Nc1oc(C(=O)O)cc1[N+](=O)[O-] + water (O) ⇌ Nc1ccc(C(=O)O)o1 + nitric acid (O[N+](=O)[O-])	1.419	1.353	-22.9
2-aminofuran (Nc1ccco1) + carbon dioxide (O=C=O) ⇌ Nc1ccc(C(=O)O)o1	0.126	0.592	-10.0
COC(=O)c1ccc(N)o1 + water (O) ⇌ Nc1ccc(C(=O)O)o1 + methanol (CO)	0.200	0.153	-2.6
Nc1cc(Cl)c(C(=O)O)o1 + hydrogen chloride (Cl) ⇌ Nc1ccc(C(=O)O)o1 + chlorine (ClCl)	1.080	1.059	-17.9
CNC(=O)c1ccc(N)o1 + water (O) ⇌ Nc1ccc(C(=O)O)o1 + methylamine (CN)	0.331	0.322	-5.4
Nc1cc([N+](=O)[O-])c(C(=O)O)o1 + water (O) ⇌ Nc1ccc(C(=O)O)o1 + nitric acid (O[N+](=O)[O-])	1.011	0.927	-15.7